Geometry (computed, isolated molecules, Å, at the energy minimum):

28
C9H8N8O2S
N -0.664 2.316 2.723
H 1.482 -0.454 -1.892
S -1.133 -0.084 -3.215
C 1.266 -0.135 0.823
C -0.308 0.690 -1.949
N -1.123 1.438 -1.246
C 1.554 0.943 -0.238
N -0.712 -1.511 0.173
H 1.489 0.305 1.801
C -2.336 -0.393 1.075
N -2.081 -1.427 0.326
C 1.158 0.560 -1.665
H 4.485 -2.479 -0.681
N -2.573 0.643 -2.747
H 1.684 1.217 -2.359
N 3.099 -1.377 -0.109
C -0.958 1.359 2.141
N -1.158 0.219 1.451
H 1.865 -2.248 1.283
O -3.839 0.973 2.247
N -2.394 1.383 -1.724
H -4.499 -0.504 1.016
C 2.105 -1.374 0.684
O 3.774 -2.597 -0.047
C -0.174 -0.519 0.828
H 1.044 1.862 0.048
C -3.677 0.060 1.475
H 2.624 1.135 -0.220

Structure: N#Cn1c(C=O)nnc1[C@@H](/C=N/O)CCc1nnns1

28
C9H8N8O2S
C -1.821 0.714 -2.207
N -0.568 0.395 -1.727
H -1.752 -0.385 1.690
C 0.609 0.754 0.478
N 2.755 1.971 0.589
H 1.192 -0.116 0.170
C -0.792 -0.604 2.156
C -0.282 -1.873 1.558
C 0.167 0.573 1.940
C -2.316 0.396 -3.554
H -3.352 0.713 -3.734
H -0.960 -0.732 3.224
N -0.500 -2.192 0.303
H 1.072 0.440 2.532
H 1.080 2.924 0.095
O -1.634 -0.159 -4.380
H 4.159 0.831 1.023
N 0.098 -3.364 -0.027
S 0.682 -3.038 2.325
O 3.210 0.700 0.955
C -0.560 0.879 -0.436
N 0.753 -3.939 0.905
C 1.500 1.963 0.362
N 1.358 -0.843 -2.740
H -0.330 1.481 2.281
N -1.702 1.452 -0.172
N -2.500 1.346 -1.292
C 0.436 -0.287 -2.318

Structure: N#Cn1c(C=O)nnc1[C@@H](/C=N\O)CCc1nnns1

29
C9H13N7
H -4.319 2.645 -1.419
C 1.123 0.574 1.152
H -3.530 4.118 -0.828
H -1.104 3.452 0.364
C -2.056 2.622 -1.453
H 3.040 -4.285 -0.298
N 2.254 0.638 1.785
C 2.125 -2.911 1.066
N 0.328 1.693 0.892
H 2.681 -3.294 1.919
H -2.086 1.625 -1.890
H -3.341 2.881 1.360
H 1.152 -3.405 1.045
N -0.732 1.391 0.303
C 1.940 -1.452 1.265
C 2.887 -3.203 -0.227
C -3.442 3.037 -0.912
N -1.013 -1.882 -0.419
C -3.045 2.394 0.435
H -1.522 3.300 -2.113
N 2.179 -2.623 -1.361
H -3.322 1.341 0.467
H 2.745 -2.665 -2.196
C -1.568 2.532 0.009
H 1.322 -3.126 -1.553
H 3.867 -2.733 -0.163
C -0.184 -1.280 0.120
N 0.852 -0.740 0.789
N 2.768 -0.643 1.861

Structure: N#Cn1c(CCN)nnc1/N=N/C1CCC1

20
C6H8FN5
F 0.871 0.723 -2.952
H -0.747 -2.444 -1.314
C 0.205 -1.921 -1.412
H -1.146 2.953 1.186
N 1.193 -2.649 -0.622
C 0.051 1.817 -0.936
N -1.374 -1.573 1.926
H -0.609 0.987 3.040
H 0.486 -1.971 -2.462
C 0.031 -0.478 -1.075
C 0.338 0.670 -1.732
H 0.215 2.847 -1.198
N -0.486 -0.047 0.161
H 2.076 -2.157 -0.615
N -0.273 1.821 2.579
H 0.716 1.706 2.387
C -0.465 1.346 0.237
N -0.999 1.971 1.357
C -0.975 -0.856 1.106
H 0.890 -2.744 0.339

Structure: N#Cn1c(NN)cc(F)c1CN

27
C6H7N11O3
O -0.990 4.488 -0.260
N 0.018 1.940 0.004
C 1.063 2.761 0.317
C 0.137 0.583 0.023
H 1.272 -3.439 -0.451
C 1.141 4.138 0.361
C -0.412 -1.534 -0.117
N -1.136 -2.648 -0.379
H -2.130 -2.603 -0.211
C -0.531 -3.931 0.003
N 0.839 -1.467 0.223
N 2.295 2.371 0.670
H -1.540 -5.073 -1.287
O 0.258 6.227 0.143
C -2.185 0.100 -0.611
H -1.243 -5.799 0.147
N 3.092 3.448 0.919
H -0.321 -3.929 1.077
N 0.077 5.032 0.066
O 0.648 -4.128 -0.717
N 2.387 4.513 0.730
N -1.505 -4.925 -0.286
H -0.838 2.416 -0.249
N -3.264 0.405 -0.904
H 2.617 1.414 0.745
N -0.938 -0.248 -0.263
N 1.191 -0.110 0.306

Structure: N#Cn1c(Nc2[nH]nnc2[N+](=O)[O-])nnc1N[C@@H](N)O

29
C8H8F2N6O3S2
H -1.923 0.091 -3.055
O -0.033 -2.149 -4.206
H 0.143 2.748 0.234
C -0.521 -1.203 5.446
H 1.332 -1.234 -0.188
N -0.220 0.921 1.140
N 0.797 -1.455 3.495
F 1.537 2.309 1.604
N 0.872 -0.871 2.355
C -0.075 0.113 2.276
C 0.250 2.267 1.200
C 1.467 -0.464 -2.271
O -0.961 1.254 -1.184
H 1.275 0.138 -4.289
C -0.781 0.156 3.441
N -1.687 -0.728 -3.585
C -0.389 -1.066 -3.782
H 2.061 -1.339 -2.503
F -0.457 2.938 2.137
H 0.151 0.964 -3.199
N -0.209 -0.826 4.189
O -1.346 -0.924 -0.045
H -1.592 0.768 3.790
H -2.375 -1.453 -3.686
C 1.051 -0.415 -0.839
C 0.621 0.014 -3.427
S -0.525 0.200 -0.326
N -0.803 -1.512 6.525
S 2.341 0.759 -1.249

Structure: N#Cn1cc(N(C(F)F)S(=O)(=O)[C@@H]2S[C@@H]2CC(N)=O)nn1